## Computed conformers of C=C(C)/C=C\N(C)COC (gas phase, atoms numbered as in the SMILES, hydrogens last, from a machine-learned potential, ±0.004 eV)

| conformer | shape | energy above the lowest (eV) |
| --- | --- | --- |
| 1 | C1-C2-C4-C5 47°; C4-C5-N6-C7 12°; C5-N6-C8-O9 98°; N6-C8-O9-C10 -67° | 0.000 |
| 2 | C1-C2-C4-C5 -160°; C4-C5-N6-C7 -161°; C5-N6-C8-O9 91°; N6-C8-O9-C10 -68° | 0.042 |
| 3 | C1-C2-C4-C5 -43°; C4-C5-N6-C7 -30°; C5-N6-C8-O9 78°; N6-C8-O9-C10 178° | 0.049 |
| 4 | C1-C2-C4-C5 -153°; C4-C5-N6-C7 64°; C5-N6-C8-O9 64°; N6-C8-O9-C10 66° | 0.082 |
| 5 | C1-C2-C4-C5 -154°; C4-C5-N6-C7 64°; C5-N6-C8-O9 -70°; N6-C8-O9-C10 -180° | 0.083 |